Geometry of C#C[C@H](C#N)CCC(C)=O, C8H9NO (calculated, gas phase, Å, at the energy minimum)

19
C#C[C@H](C#N)CCC(C)=O
C -1.8946 3.5239 0.4373
C -1.4429 2.4572 0.1116
C -0.8746 1.1559 -0.2440
C -1.8947 0.2920 -0.8586
N -2.6593 -0.4418 -1.3206
C -0.2549 0.4604 0.9845
C 0.2918 -0.9210 0.6705
C 1.4605 -0.9135 -0.2927
C 1.9233 -2.2552 -0.7903
O 1.9863 0.1209 -0.6450
H -2.2961 4.4676 0.7118
H -0.0863 1.3033 -0.9841
H 0.5426 1.1068 1.3459
H -1.0135 0.3901 1.7627
H 0.6395 -1.4001 1.5896
H -0.4867 -1.5771 0.2726
H 2.8586 -2.1491 -1.3303
H 1.1631 -2.6649 -1.4570
H 2.0381 -2.9556 0.0361

Rotational constants (GHz): 2.220, 0.799, 0.672